Bond strengths (calculated, gas phase, 298.15 K, from a machine-learned potential, ±1.9 kJ/mol)

O=C=NCCC(=O)O:

bond,radicals formed,bond dissociation enthalpy (kJ/mol)
C-C,[CH2]N=C=O + [CH2]C(=O)O,337.1
C-N,[N]=C=O + [CH2]CC(=O)O,384.7
C-C,[CH2]CN=C=O + O=[C]O,393.6
C-H,O=C=N[CH]CC(=O)O + hydrogen atom ([H]),393.8
C-H,O=C=NC[CH]C(=O)O + hydrogen atom ([H]),404.4
C-O,O=[C]CCN=C=O + hydroxyl radical ([OH]),462.0
O-H,[O]C(=O)CCN=C=O + hydrogen atom ([H]),465.5

O=C=NCCl:

bond,radicals formed,bond dissociation enthalpy (kJ/mol)
C-Cl,[CH2]N=C=O + chlorine atom ([Cl]),319.3
C-N,[N]=C=O + [CH2]Cl,368.4
C-H,O=C=N[CH]Cl + hydrogen atom ([H]),384.6

O=C=NCOC(F)(F)F:

bond,radicals formed,bond dissociation enthalpy (kJ/mol)
C-N,[N]=C=O + [CH2]OC(F)(F)F,381.6
C-O,[CH2]N=C=O + [O]C(F)(F)F,382.8
C-H,O=C=N[CH]OC(F)(F)F + hydrogen atom ([H]),395.0
C-O,[O]CN=C=O + F[C](F)F,423.0
C-F,O=C=NCO[C](F)F + fluorine atom ([F]),534.3